## Calculated isomers (gas phase, 298.15 K)

### C8H12O (±0.8 kJ/mol)

isomer	ΔH relative to the lowest isomer listed (kJ/mol)
CC1=CCC[C@@H]1[C@@H]1CO1	1.5
CC1=CCC[C@@H]1[C@H]1CO1	0.0

### C14H17F3Si (±3 kJ/mol)

isomer	ΔH relative to the lowest isomer listed (kJ/mol)
C[Si](C)(C)C1=C[C@@H](c2ccc(C(F)(F)F)cc2)C1	12.6
C[Si](C)(C)[C@@H]1C=C(c2ccc(C(F)(F)F)cc2)C1	0.0

### C9H19NO2SSi (±1 kJ/mol)

isomer	ΔH relative to the lowest isomer listed (kJ/mol)
C[Si](C)(CS)[C@@H]1CCOC[C@H]1/C=N\O	9.0
C[Si](C)(CS)[C@@H]1CCOC[C@@H]1/C=N/O	0.0
C[Si](C)(CS)[C@@H]1CCOC[C@H]1/C=N/O	0.0
C[Si](C)(CS)[C@@H]1CCOC[C@@H]1/C=N\O	5.4

### C11H12BrN5O6S (±1.4 kJ/mol)

isomer	ΔH relative to the lowest isomer listed (kJ/mol)
COC(=O)Nc1nc([C@@H](Br)C(=O)OCC(=O)[C@@H]2CS2)nn1C(N)=O	0.0
COC(=O)Nc1nc([C@@H](Br)C(=O)OCC(=O)[C@H]2CS2)nn1C(N)=O	0.5

### C20H30N2O2 (±1.4 kJ/mol)

isomer	ΔH relative to the lowest isomer listed (kJ/mol)
Cc1cccc(OCCN(/C=N/O)C[C@@]23CCCC[C@H]2CCC3)c1	15.5
Cc1cccc(OCCN(/C=N\O)C[C@@]23CCCC[C@@H]2CCC3)c1	16.4
Cc1cccc(OCCN(/C=N/O)C[C@@]23CCCC[C@@H]2CCC3)c1	0.0
Cc1cccc(OCCN(/C=N\O)C[C@@]23CCCC[C@H]2CCC3)c1	19.7

### C14H19NO3S (±3 kJ/mol)

isomer	ΔH relative to the lowest isomer listed (kJ/mol)
Cc1cc(S(=O)(=O)C2CCCCC2)ccc1C(N)=O	0.0
O=Cc1ccccc1OC[C@@H]1C[C@H](O)NCC[C@H]1S	141.2
O=C(O[C@@H]1CCN[C@H](S)C1)c1ccccc1CCO	51.6
O=S(=O)(Nc1ccccc1)[C@@]12CCCC[C@@H]1COC2	105.1
CC(C)(CS(=O)(=O)Nc1ccccc1C=O)C1CC1	162.6
O/C=C\c1ncccc1CO[C@@H]1CS[C@H](CCO)C1	145.7
O=C(N[C@@H](O)c1ccccc1CO)[C@@H]1CCCCS1	14.9
C=Cc1cc(C(N)=O)cc(S(C)(=O)=O)c1C(C)(C)C	148.2